Calculated bonds broken and formed (isolated molecules, 298.15 K, bond dissociation enthalpies in kJ/mol, from a machine-learned potential, ±2 kJ/mol)

C=CCC=CCCl + chlorine (ClCl) -> vinyl chloride (C=CCl) + ClCC=CCCl: ΔH -84.7 kJ/mol
  broken: C-C in C=CCC=CCCl 357.7, Cl-Cl in chlorine (ClCl) 242.0
  formed: C-Cl in vinyl chloride (C=CCl) 396.0, C-Cl in ClCC=CCCl 288.4